Computed deprotonation enthalpies (isolated molecules, 298.15 K, ±2 kJ/mol)

**C=Cc1nc(C=O)cc(C(=O)O)n1**

ion formed	atom	deprotonation enthalpy (kJ/mol)
C=Cc1nc(C=O)cc(C(=O)[O-])n1	O	1389.9

**C=Cc1nc(CN)cc(CO)n1**

ion formed	atom	deprotonation enthalpy (kJ/mol)
C=Cc1nc(CN)cc(C[O-])n1	O	1516.9
C=Cc1nc(C[NH-])cc(CO)n1	N	1588.5

**C=Cc1nc(N)cc(C(C)C)n1**

ion formed	atom	deprotonation enthalpy (kJ/mol)
C=Cc1nc([NH-])cc(C(C)C)n1	N	1472.4